Electron affinities of radicals, calculated (gas phase, 298.15 K, machine-learned potential, ±0.02 eV):

radical: anion; electron affinity (eV)
O=S(=O)(C1=NN=C[N]1)c1nnco1: O=S(=O)(c1nnc[n-]1)c1nnco1; 4.726